A relaxed molecule, computed positions (pm). Atoms in the order of the SMILES, hydrogens last

22
C11H8ClNS
S -143.4 -44.9 -243.7
C 21.1 -7.6 -191.6
C 116.4 4.1 -292.7
C 248.4 29.1 -259.6
C 281.8 38.2 -125.1
N 192.2 27.4 -27.2
C 63.4 7.8 -58.4
C -28.2 0.4 58.3
C 6.5 -80.3 166.6
C -74.4 -86.8 279.2
C -190.2 -10.2 283.8
Cl -291.3 -17.1 424.1
C -225.7 72.5 178.1
C -144.5 77.1 65.4
H -190.4 -83.1 -124.6
H 86.6 -8.5 -396.0
H 324.0 38.9 -335.9
H 384.0 54.9 -94.3
H 98.1 -137.4 162.5
H -48.2 -149.7 363.0
H -315.1 132.7 184.6
H -171.3 142.3 -16.5

Bonds of each atom but hydrogen, with their lengths:
S1: C2 176.5, H15 133.6
C2: S1 176.5, C3 139.4, C7 140.6
C3: C2 139.4, C4 138.4, H16 108.2
C4: C3 138.4, C5 138.9, H17 107.9
C5: C4 138.9, N6 133.2, H18 108.0
N6: C5 133.2, C7 134.0
C7: C2 140.6, N6 134.0, C8 148.5
C8: C7 148.5, C9 139.4, C14 139.5
C9: C8 139.4, C10 138.8, H19 108.0
C10: C9 138.8, C11 138.9, H20 108.0
C11: C10 138.9, Cl12 173.1, C13 138.8
Cl12: C11 173.1
C13: C11 138.8, C14 139.0, H21 108.0
C14: C8 139.5, C13 139.0, H22 108.1

Aromatic bonds: C2:C3, C2:C7, C3:C4, C4:C5, C5:N6, N6:C7, C8:C9, C8:C14, C9:C10, C10:C11, C11:C13, C13:C14

SMILES: Sc1cccnc1-c1ccc(Cl)cc1